**Enthalpies of homolysis, computed (gas phase, 298.15 K, some bonds left out, machine-learned potential, ±1.9 kJ/mol)**

N#CCCCC(N)=O

bond: radicals formed | enthalpy of homolysis (kJ/mol)
C-C: [C]#N + [CH2]CCC(N)=O | 514.5
C-C: [CH2]C#N + [CH2]CC(N)=O | 356.2
C-C: [CH2]CC#N + [CH2]C(N)=O | 373.6
C-C: [CH2]CCC#N + N[C]=O | 373.0
C-N: N#CCCC[C]=O + amino radical, [NH2] | 419.2
C-H: N#C[CH]CCC(N)=O + hydrogen atom, [H] | 393.1
C-H: N#CC[CH]CC(N)=O + hydrogen atom, [H] | 423.7
C-H: N#CCC[CH]C(N)=O + hydrogen atom, [H] | 399.8
N-H: N#CCCCC([NH])=O + hydrogen atom, [H] | 476.1

COC(=O)C=CCN

C-O: methyl radical, [CH3] + NCC=CC([O])=O | 365.9
C-O: methoxy radical, C[O] + NCC=C[C]=O | 417.2
C-C: CO[C]=O + [CH]=CCN | 446.6
C-C: [CH]=CC(=O)OC + [CH2]N | 401.6
C-N: [CH2]C=CC(=O)OC + amino radical, [NH2] | 290.3
C-H: [CH2]OC(=O)C=CCN + hydrogen atom, [H] | 414.0
C-H: COC(=O)[C]=CCN + hydrogen atom, [H] | 471.3
C-H: COC(=O)C=[C]CN + hydrogen atom, [H] | 454.2
C-H: COC(=O)C=C[CH]N + hydrogen atom, [H] | 308.3
N-H: COC(=O)C=CC[NH] + hydrogen atom, [H] | 422.6

C=NC(=O)CCN

C-N: C=[N] + NCC[C]=O | 311.7
C-C: C=N[C]=O + [CH2]CN | 302.3
C-C: [CH2]C(=O)N=C + [CH2]N | 330.0
C-N: [CH2]CC(=O)N=C + amino radical, [NH2] | 363.8
C-H: [CH]=NC(=O)CCN + hydrogen atom, [H] | 410.4
C-H: C=NC(=O)[CH]CN + hydrogen atom, [H] | 392.6
C-H: C=NC(=O)C[CH]N + hydrogen atom, [H] | 388.1
N-H: C=NC(=O)CC[NH] + hydrogen atom, [H] | 421.9

O=[N+]([O-])CCOO

C-O: [CH2]C[N+](=O)[O-] + [O]O | 297.4
O-O: [O]CC[N+](=O)[O-] + hydroxyl radical, [OH] | 192.9
C-H: O=[N+]([O-])[CH]COO + hydrogen atom, [H] | 415.8
O-H: [O]OCC[N+](=O)[O-] + hydrogen atom, [H] | 368.5
C-N: O=[N+][O-] + [CH2]COO | 260.4

C=CCC(=O)OCCC

C-C: vinyl radical, [CH]=C + [CH2]C(=O)OCCC | 403.6
C-C: allyl radical, [CH2]C=C + CCCO[C]=O | 326.3
C-O: C=CC[C]=O + CCC[O] | 418.0
C-O: C=CCC([O])=O + [CH2]CC | 376.6
C-C: [CH2]OC(=O)CC=C + ethyl radical, [CH2]C | 373.7
C-C: [CH2]COC(=O)CC=C + methyl radical, [CH3] | 380.0
C-H: [CH]=CCC(=O)OCCC + hydrogen atom, [H] | 465.4
C-H: C=[C]CC(=O)OCCC + hydrogen atom, [H] | 456.5
C-H: C=C[CH]C(=O)OCCC + hydrogen atom, [H] | 340.8
C-H: C=CCC(=O)O[CH]CC + hydrogen atom, [H] | 411.4
C-H: C=CCC(=O)OC[CH]C + hydrogen atom, [H] | 416.1
C-H: [CH2]CCOC(=O)CC=C + hydrogen atom, [H] | 426.0

CPCC(C)=O

C-P: methyl radical, [CH3] + CC(=O)C[PH] | 311.4
C-P: C[PH] + [CH2]C(C)=O | 284.2
C-C: [CH2]PC + acetyl radical, C[C]=O | 336.3
C-C: CPC[C]=O + methyl radical, [CH3] | 352.1
C-H: [CH2]PCC(C)=O + hydrogen atom, [H] | 411.1
P-H: C[P]CC(C)=O + hydrogen atom, [H] | 336.4
C-H: CP[CH]C(C)=O + hydrogen atom, [H] | 375.7
C-H: [CH2]C(=O)CPC + hydrogen atom, [H] | 401.9